Reaction enthalpies from bond strengths, computed (gas phase, 298.15 K, bond dissociation enthalpies in kJ/mol, machine-learned potential, ±2 kJ/mol):

NCN=CCO + CCl → CC=NCN + OCCl
Broken: C-C in NCN=CCO 371.7, C-Cl in CCl 349.7
Formed: C-C in CC=NCN 379.7, C-Cl in OCCl 348.1
ΔH = 721.4 - 727.8 = -6.4 kJ/mol

C#CCC(O)CC(=O)OC + OO → C#CCO + COC(=O)CC(O)O
Broken: C-C in C#CCC(O)CC(=O)OC 319.6, O-O in OO 209.5
Formed: C-O in C#CCO 337.1, C-O in COC(=O)CC(O)O 415.6
ΔH = 529.1 - 752.7 = -223.6 kJ/mol

CC(C)(C)CCCCC=O + O → O=CCCO + CCC(C)(C)C
Broken: C-C in CC(C)(C)CCCCC=O 369.5, O-H in O 496.4
Formed: C-O in O=CCCO 400.4, C-H in CCC(C)(C)C 421.5
ΔH = 865.9 - 821.9 = 44.0 kJ/mol